**Calculated molecules in contact (isolated molecules, best geometry found, against the relaxed molecules far apart, ±0.4 kJ/mol)**

pair: interaction energy (kJ/mol)
C=CC[C@@H](C)Cl with benzene, c1ccccc1: -19
NBCBr with pyrrole, c1cc[nH]c1: -23
O=C(F)[C@@H]1CO1 with formamide, NC=O: -32
acetate, CC(=O)[O-] with ethylene oxide, C1CO1: -44